**Tautomeric equilibria, calculated (gas phase, 298.15 K, machine-learned potential, ±1.2 kJ/mol)**

| tautomer A | tautomer B | ΔH (A to B) (kJ/mol) | ΔG (A to B) (kJ/mol) |
| --- | --- | --- | --- |
| CCC(O)=CN | CCC(=O)CN | -28 | -33 |
| CCC(O)C=N | CCC(=O)CN | -32 | -38 |
| CC=C(O)CN | CCC(=O)CN | -37 | -41 |